Bond dissociation enthalpies (computed, isolated molecules, 298.15 K, some bonds left out, ±0.5 kcal/mol)

NC(=O)Cn1ncnn1:

bond: radicals formed, bond dissociation enthalpy (kcal/mol)
C-N: [NH2] + O=[C]Cn1ncnn1, 101.6
C-C: N[C]=O + [CH2]n1ncnn1, 80.9
C-N: [CH2]C(N)=O + C1=N[N]N=N1, 97.3
N-H: [NH]C(=O)Cn1ncnn1 + [H], 114.8
C-H: NC(=O)[CH]n1ncnn1 + [H], 91.0
C-H: NC(=O)Cn1n[c]nn1 + [H], 121.6

NC(=O)N(N)C1CCC1:

C-N: [NH2] + NN([C]=O)C1CCC1, 95.9
C-N: N[C]=O + N[N]C1CCC1, 75.3
N-N: NC(=O)[N]C1CCC1 + [NH2], 68.1
C-N: N[N]C(N)=O + [CH]1CCC1, 66.0
N-H: [NH]C(=O)N(N)C1CCC1 + [H], 103.8
N-H: [NH]N(C(N)=O)C1CCC1 + [H], 79.7
C-H: NC(=O)N(N)[C]1CCC1 + [H], 93.8
C-H: NC(=O)N(N)C1[CH]CC1 + [H], 101.1
C-H: NC(=O)N(N)C1C[CH]C1 + [H], 99.8

NC(=O)N(O)C1(OC(F)(F)F)CCCC(F)S1:

C-N: [NH2] + O=[C]N(O)C1(OC(F)(F)F)CCCC(F)S1, 99.2
C-N: N[C]=O + O[N]C1(OC(F)(F)F)CCCC(F)S1, 72.7
N-O: NC(=O)[N]C1(OC(F)(F)F)CCCC(F)S1 + [OH], 64.3
C-N: NC(=O)[N]O + FC1CCC[C](OC(F)(F)F)S1, 58.4
C-O: NC(=O)N(O)[C]1CCCC(F)S1 + [O]C(F)(F)F, 86.2
C-F: NC(=O)N(O)C1(O[C](F)F)CCCC(F)S1 + [F], 126.0
C-F: NC(=O)N(O)C1(OC(F)(F)F)CCC[CH]S1 + [F], 107.6
N-H: [NH]C(=O)N(O)C1(OC(F)(F)F)CCCC(F)S1 + [H], 109.5
O-H: NC(=O)N([O])C1(OC(F)(F)F)CCCC(F)S1 + [H], 79.1
C-H: NC(=O)N(O)C1(OC(F)(F)F)[CH]CCC(F)S1 + [H], 99.4
C-H: NC(=O)N(O)C1(OC(F)(F)F)C[CH]CC(F)S1 + [H], 100.2
C-H: NC(=O)N(O)C1(OC(F)(F)F)CCC[C](F)S1 + [H], 96.2